Computed isomers (isolated molecules, 298.15 K)

C11H18N2 (±0.6 kcal/mol):

{"isomer": "CN(C)c1cccc(CCCN)c1", "delta_h_relative_to_the_lowest_isomer_listed_kcal_per_mol": 15.0}
{"isomer": "CC(C)(C)c1ccc(CN)cc1N", "delta_h_relative_to_the_lowest_isomer_listed_kcal_per_mol": 2.2}
{"isomer": "C[C@H](C1CCCCC1)n1ccnc1", "delta_h_relative_to_the_lowest_isomer_listed_kcal_per_mol": 0.0}
{"isomer": "CN(C)c1ccnc(C(C)(C)C)c1", "delta_h_relative_to_the_lowest_isomer_listed_kcal_per_mol": 7.8}
{"isomer": "CN(C)c1cccnc1C(C)(C)C", "delta_h_relative_to_the_lowest_isomer_listed_kcal_per_mol": 16.8}
{"isomer": "CN(C)CNCCc1ccccc1", "delta_h_relative_to_the_lowest_isomer_listed_kcal_per_mol": 20.4}

C9H8BrFN2 (±0.6 kcal/mol):

{"isomer": "N#C[C@](N)(Br)Cc1ccc(F)cc1", "delta_h_relative_to_the_lowest_isomer_listed_kcal_per_mol": 0.0}
{"isomer": "N#C[C@](N)(CBr)c1ccc(F)cc1", "delta_h_relative_to_the_lowest_isomer_listed_kcal_per_mol": 0.9}

C8H9NO2 (±0.2 kcal/mol):

{"isomer": "NC(=O)[C@H]1C[C@@H]1c1ccco1", "delta_h_relative_to_the_lowest_isomer_listed_kcal_per_mol": 0.0}
{"isomer": "NC(=O)[C@H]1C[C@H]1c1ccco1", "delta_h_relative_to_the_lowest_isomer_listed_kcal_per_mol": 2.8}